Electron affinities of radicals (calculated, isolated molecules, 298.15 K, ±0.5 kcal/mol)

radical: anion; electron affinity (kcal/mol)
[O]N=Cc1nccs1: [O-]N=Cc1nccs1; 55.0
N#C[CH]C(O)(C#N)CF: N#C[CH-]C(O)(C#N)CF; 63.0
N#CCC([O])(C#N)CF: N#CCC([O-])(C#N)CF; 89.7